C54 fullerenes with a closed shell (machine-learned potential, ±17 kJ/mol), computed

cage: C54 no. 176, C54 no. 410, C54 no. 333, C54 no. 212, C54 no. 447, C54 no. 205, C54 no. 419, C54 no. 513, C54 no. 55, C54 no. 334, C54 no. 152, C54 no. 414, C54 no. 131, C54 no. 159, C54 no. 245, C54 no. 28, C54 no. 396, C54 no. 397, C54 no. 70, C54 no. 375
pairs of pentagons that share an edge: 8, 8, 10, 9, 7, 10, 7, 6, 10, 7, 9, 8, 9, 10, 9, 12, 8, 8, 10, 10
roundness (shortest over longest axis): 0.69, 0.68, 0.72, 0.68, 0.73, 0.62, 0.72, 0.81, 0.67, 0.75, 0.71, 0.73, 0.66, 0.64, 0.67, 0.56, 0.82, 0.71, 0.69, 0.84
energy above the lowest C54 cage with a closed shell (kJ/mol): 392, 394, 513, 411, 298, 616, 293, 175, 532, 260, 433, 348, 440, 606, 466, 699, 333, 419, 530, 497